# Computed electron affinities of radicals (gas phase, 298.15 K, machine-learned potential, ±0.5 kcal/mol)

| radical | anion | electron affinity (kcal/mol) |
| --- | --- | --- |
| [NH]c1ccc(C2CCCO2)cc1 | [NH-]c1ccc(C2CCCO2)cc1 | 37.9 |
| C#CC1CCCC(C(F)(F)F)[N]1 | C#CC1CCCC(C(F)(F)F)[N-]1 | 38.2 |
| [C]#CC1CCCC(C(F)(F)F)N1 | [C-]#CC1CCCC(C(F)(F)F)N1 | 77.1 |